Computed geometry of C=C[C@@H](COC)O/C=C/OC(C)=O, C9H14O4 (gas phase, Å, at the energy minimum):

27
C=C[C@@H](COC)O/C=C/OC(C)=O C9H14O4
C 1.982 -1.166 -2.038
C 1.989 -0.524 -0.872
C 1.042 -0.827 0.244
C 1.758 -1.215 1.522
O 2.475 -2.398 1.278
C 3.154 -2.835 2.433
O 0.284 0.334 0.604
C -0.620 0.723 -0.338
C -1.702 1.406 0.020
O -2.548 1.849 -0.983
C -3.647 2.541 -0.593
C -4.453 2.946 -1.788
O -3.913 2.782 0.553
H 1.273 -1.961 -2.231
H 2.688 -0.927 -2.819
H 2.704 0.269 -0.680
H 0.365 -1.635 -0.049
H 1.019 -1.358 2.317
H 2.430 -0.402 1.824
H 2.452 -3.050 3.244
H 3.688 -3.743 2.170
H 3.869 -2.082 2.777
H -0.396 0.492 -1.372
H -1.969 1.665 1.031
H -3.839 3.546 -2.457
H -4.768 2.059 -2.334
H -5.318 3.512 -1.463

Rotational constants (GHz): 1.947, 0.250, 0.227